Computed tautomers (gas phase, 298.15 K, ±0.5 to 1 kcal/mol)

tautomer A: tautomer B | ΔH (A to B) (kcal/mol) | ΔG (A to B) (kcal/mol)
CC#CC1CCC(C(=O)CC2CCCCC2C(=N)O)CC1: CC#CC1CCC(C(=O)CC2CCCCC2C(N)=O)CC1 | -18.7 | -18.4
CC#CC1CCC(C(=O)CC2CCCCC2=C(N)O)CC1: CC#CC1CCC(C(=O)CC2CCCCC2C(N)=O)CC1 | -25.2 | -25.9
CC#CC1CCC(=C(O)CC2CCCCC2C(N)=O)CC1: CC#CC1CCC(C(=O)CC2CCCCC2C(N)=O)CC1 | -13.8 | -14.0
CC#CC1CCC(C(O)=CC2CCCCC2C(=N)O)CC1: CC#CC1CCC(C(=O)CC2CCCCC2C(N)=O)CC1 | -30.8 | -30.3
CC#CN1C(=C=NO)NC=C1SC: CC#Cn1c(SC)cnc1C=NO | -44.1 | -42.7
CC#Cn1c(SC)cnc1CN=O: CC#Cn1c(SC)cnc1C=NO | -15.3 | -14.4
CC#CN1C(=CN=O)NC=C1SC: CC#Cn1c(SC)cnc1C=NO | -20.1 | -19.6
CC(C(=S)CCO)C1CO1: CC(=C(S)CCO)C1CO1 | 0.2 | -0.2
CC(C(S)=CCO)C1CO1: CC(=C(S)CCO)C1CO1 | -1.0 | -1.4
CC(=CC1CCCN1)N(N)C(O)C=N: CC(=CC1CCCN1)N(N)C(O)=CN | 1.7 | 2.4
CC(=CC1CCCN1)N(N)C(=O)CN: CC(=CC1CCCN1)N(N)C(O)=CN | 19.9 | 21.3
CC(=CCNCCCc1ncn[nH]1)c1nc[nH]n1: CC(=CCNCCCc1nnc[nH]1)c1nnc[nH]1 | 6.2 | 6.1
C=C(CCNCCCc1nc[nH]n1)c1nc[nH]n1: CC(=CCNCCCc1nnc[nH]1)c1nnc[nH]1 | 6.5 | 6.1
CC(CCNCCCc1nnc[nH]1)=C1N=CN=N1: CC(=CCNCCCc1nnc[nH]1)c1nnc[nH]1 | -15.9 | -15.8
CC(=CCNCCCc1nc[nH]n1)c1nc[nH]n1: CC(=CCNCCCc1nnc[nH]1)c1nnc[nH]1 | 5.2 | 5.4
CC(=Cc1ccc2[nH]c(=S)nnc2n1)CN: CC(=Cc1ccc2nc(S)nnc2n1)CN | -7.9 | -7.5
CC(=Cc1ccc2nc(=S)[nH]nc2n1)CN: CC(=Cc1ccc2nc(S)nnc2n1)CN | -5.1 | -5.3
CC(C=c1ccc2c(n1)N=NC(=S)N=2)CN: CC(=Cc1ccc2nc(S)nnc2n1)CN | -34.0 | -33.6
C=C(Cc1cocc1[N+](=O)[O-])C1=CC=C(N=O)NN1: CC(=Cc1cocc1[N+](=O)[O-])c1ccc(NO)nn1 | -36.9 | -37.3
CC(=Cc1cocc1[N+](=O)[O-])c1ccc(=NO)[nH]n1: CC(=Cc1cocc1[N+](=O)[O-])c1ccc(NO)nn1 | 3.6 | 3.4
CC(Cc1cocc1[N+](=O)[O-])=C1C=CC(N=O)=NN1: CC(=Cc1cocc1[N+](=O)[O-])c1ccc(NO)nn1 | -20.5 | -21.0
C=C(Cc1cocc1[N+](=O)[O-])c1ccc(NO)nn1: CC(=Cc1cocc1[N+](=O)[O-])c1ccc(NO)nn1 | -1.0 | -1.7
CC(=NO)C(N)(C[Si](C)(C)C)NC(O)=C1N=CC(=O)C=C1[N+](=O)[O-]: CC(=NO)C(N)(C[Si](C)(C)C)NC(=O)c1ncc(O)cc1[N+](=O)[O-] | -14.1 | -14.5
CC(=NO)C(N)(C[Si](C)(C)C)N=C(O)C1N=CC(=O)C=C1[N+](=O)[O-]: CC(=NO)C(N)(C[Si](C)(C)C)NC(=O)c1ncc(O)cc1[N+](=O)[O-] | -29.4 | -30.2
CC(=NO)C(N)(C[Si](C)(C)C)NC(=O)C1N=CC(=O)C=C1[N+](=O)[O-]: CC(=NO)C(N)(C[Si](C)(C)C)NC(=O)c1ncc(O)cc1[N+](=O)[O-] | -14.0 | -14.6
CC(N=O)C(N)(C[Si](C)(C)C)N=C(O)c1ncc(O)cc1[N+](=O)[O-]: CC(=NO)C(N)(C[Si](C)(C)C)NC(=O)c1ncc(O)cc1[N+](=O)[O-] | -27.2 | -28.5